Tautomeric equilibria, calculated (gas phase, 298.15 K, from a machine-learned potential, ±1.4 kJ/mol)

tautomer A: tautomer B, ΔH (A to B) (kJ/mol), ΔG (A to B) (kJ/mol)
COC=C(O)OO: COCC(=O)OO, -96.4, -92.7